## Isomers (calculated, isolated molecules, 298.15 K)

### C8H12FNO2 (±0.2 kcal/mol)

isomer	relative enthalpy (kcal/mol)
NC(=O)[C@H]1C[C@@H](C=O)CC[C@H]1F	0.9
NC(=O)[C@H]1C[C@@H](C=O)CC[C@@H]1F	0.3
NC(=O)[C@H]1C[C@H](C=O)CC[C@@H]1F	0.1
NC(=O)[C@H]1C[C@H](C=O)CC[C@H]1F	0.0

### C8H15NO3 (±0.5 kcal/mol)

isomer	relative enthalpy (kcal/mol)
CC(=O)O/C(CC(C)(C)C)=N\O	25.8
CC(C)(C)/C(CCC(=O)O)=N/O	17.7
CC(=O)O[C@](N)(O)CC1CCC1	1.8
N[C@](O)(CC(=O)O)CC1CCC1	0.0

### C10H18OS (±0.2 kcal/mol)

isomer	relative enthalpy (kcal/mol)
CSC/C=C\C(=O)CC(C)(C)C	1.0
CSC/C=C/C(=O)CC(C)(C)C	0.0

### C10H18N2O2 (±0.6 kcal/mol)

isomer	relative enthalpy (kcal/mol)
COC(=O)[C@H]1CCN[C@H]2CNCC[C@H]21	23.0
CC(=O)NN1C[C@H](C(C)(C)C)CC1=O	18.5
CC(=O)N[C@H]1CNC[C@](C)(C(C)=O)C1	10.9
CC(=O)N[C@H]1CCN(C(C)C)C(=O)C1	0.0

### C6H10O2S (±0.19 kcal/mol)

isomer	relative enthalpy (kcal/mol)
C=C(CO/C=C/O)SC	6.1
C=C(CO/C=C\O)SC	0.0

### C11H11ClO2S (±0.2 kcal/mol)

isomer	relative enthalpy (kcal/mol)
C[S@](=O)CC(=O)/C=C\c1ccc(Cl)cc1	6.0
C[S@](=O)CC(=O)/C=C/c1ccc(Cl)cc1	0.0

### C5H7ClOS (±0.4 kcal/mol)

isomer	relative enthalpy (kcal/mol)
C#C[C@H](Cl)C[S@](C)=O	59.0
C=CCOC(=S)CCl	26.8
C=CCC(=S)OCCl	25.8
O=C(/C=C/CS)CCl	15.8
O=C1[C@H](S)CC[C@H]1Cl	0.0

### C13H25N3 (±0.3 kcal/mol)

isomer	relative enthalpy (kcal/mol)
C1CC(C[C@H]2C[C@H]3CCNC[C@@H]3N2)CCN1	5.6
C1CC(C[C@H]2C[C@H]3CCNC[C@H]3N2)CCN1	1.8
C1CC(C[C@H]2C[C@@H]3CCNC[C@@H]3N2)CCN1	0.2
C1CC(C[C@H]2C[C@@H]3CCNC[C@H]3N2)CCN1	0.0